## Geometry, calculated (gas phase, Å, at the energy minimum)

### COCc1cccc(COC)c1, C10H14O2

26
C10H14O2
H -1.89 -3.21 1.25
H 2.22 2.64 -0.41
C -0.52 1.85 -0.86
H -2.66 1.99 -0.93
O 2.12 1.57 -2.11
H 1.23 -0.13 1.26
H 2.83 -0.37 -2.18
C 0.59 1.26 -0.24
C 1.98 1.61 -0.70
C -1.80 1.53 -0.44
C -0.91 0.03 1.22
H 2.70 0.95 -0.22
H -0.23 -3.81 1.01
H -0.73 -0.54 3.28
C -0.85 -2.92 1.07
H -2.16 -1.19 2.45
H 1.07 -0.20 -2.39
H 2.18 0.32 -3.68
C 0.38 0.35 0.79
C -1.09 -0.96 2.34
C 2.04 0.26 -2.61
C -2.00 0.62 0.59
H -3.00 0.36 0.90
H -0.36 2.55 -1.67
O -0.35 -2.15 2.15
H -0.79 -2.37 0.13

Rotational constants (GHz): 1.447, 0.565, 0.474

### CN1CC[C@@H](C(C)(C)C)CC1=O, C10H19NO

31
C10H19NO
H 1.15 -0.74 0.12
H -1.36 0.15 -1.38
H -0.15 -0.89 2.87
H 1.66 3.95 -1.40
H -2.67 -0.79 0.10
C 0.45 1.00 -2.03
C 1.82 2.99 -1.91
H 1.51 3.07 -2.95
H 0.31 -3.05 -0.20
H -0.64 -2.57 2.69
N 1.03 1.97 -1.26
C 0.13 0.99 0.82
C -0.11 -1.75 2.20
C 1.18 1.88 0.18
C 0.11 -0.36 0.12
H 0.35 0.91 1.88
H -1.20 -3.54 0.57
H 2.88 2.75 -1.88
C -0.30 -0.11 -1.33
H -0.85 1.46 0.72
H 0.94 -2.04 2.09
C -0.73 -1.45 0.84
O 0.49 1.04 -3.25
H 1.11 2.89 0.58
C -0.71 -2.74 0.02
H -2.24 -0.12 1.67
H -0.16 -0.99 -1.96
C -2.18 -1.00 1.04
H -1.24 -2.63 -0.93
H 2.18 1.50 0.43
H -2.74 -1.80 1.53

Rotational constants (GHz): 1.794, 0.565, 0.484

### OCC[C@@H]1CSC[C@@H]2CCC[C@@H]12, C10H18OS

30
C10H18OS
H -1.23 -4.20 1.54
C -1.94 -0.25 0.48
O -0.76 -3.43 1.21
H 0.76 1.40 1.51
H 1.98 -0.46 -1.48
H -2.29 -2.91 -0.08
H -2.52 -1.03 0.98
H 3.36 1.58 -0.06
H -0.94 3.21 1.33
H 0.61 -2.26 -0.73
H -1.41 2.60 -0.26
C -0.44 -1.95 -0.62
H -1.07 -3.99 -0.76
C 0.37 1.69 0.52
C -0.49 -0.71 0.27
H 2.79 1.76 -1.70
H 1.82 3.33 0.43
C -0.99 2.32 0.71
C 1.41 2.54 -0.20
H -0.14 0.70 -1.30
C 2.47 1.53 -0.68
H -2.41 -0.04 -0.48
H 0.93 3.03 -1.06
C -1.22 -3.14 -0.10
H -0.07 -0.95 1.25
C 0.32 0.42 -0.34
C 1.81 0.14 -0.59
H 2.21 -0.42 0.26
H -0.81 -1.71 -1.62
S -2.12 1.19 1.56

Rotational constants (GHz): 1.045, 0.619, 0.422

### OCC[C@@H]1CSC[C@@H]2CCC[C@H]12, C10H18OS

30
C10H18OS
H -0.47 -2.61 -1.92
H -1.28 0.75 -3.21
H 0.56 -1.04 -3.40
H -2.40 0.25 0.50
C 0.21 0.33 -1.71
C -0.05 -1.46 -0.12
H 1.42 0.08 0.01
S -2.09 1.82 -1.28
C -0.36 0.98 0.74
H 1.68 -0.41 2.15
C 1.17 0.38 2.70
H 1.16 -2.82 -1.33
C -1.24 0.49 -2.15
H -1.13 -1.55 0.03
H 1.92 -0.83 -2.31
C -0.25 0.54 2.20
H -0.77 -0.40 2.35
H -2.28 1.91 1.06
O 1.84 1.63 2.52
H -0.75 1.29 2.83
H 0.75 1.24 -1.97
H 0.42 -1.96 0.73
C 0.84 -0.91 -2.35
H -1.80 -0.43 -2.01
H 2.73 1.55 2.87
C 0.35 0.02 -0.21
C -1.83 1.18 0.39
H 1.16 0.11 3.75
H 0.12 1.96 0.64
C 0.37 -2.09 -1.46

Rotational constants (GHz): 1.019, 0.658, 0.476

### CC(C)(C)C/C=C/c1ccc(Cl)cc1, C13H17Cl

31
C13H17Cl
H -0.88 -3.73 -1.13
C 0.88 -1.47 0.84
C -0.77 -2.95 -0.37
H 1.50 -4.43 -0.81
H -2.18 1.40 1.09
C 1.59 -3.68 -0.02
H 1.32 -4.16 0.92
H 0.46 -0.99 -1.86
H 2.63 -3.38 0.04
C -1.71 4.62 0.19
C -2.37 3.47 0.63
H 2.13 -1.52 -1.61
H -3.42 3.51 0.87
Cl -2.59 6.10 0.05
H 0.67 -1.98 1.78
H -1.44 -2.13 -0.63
H 1.56 1.10 0.40
H -1.09 -3.37 0.59
C -0.36 4.59 -0.11
H 0.14 5.49 -0.45
C 0.02 -0.25 0.75
H -1.05 -0.39 0.87
C 0.69 -2.48 -0.30
H 1.39 3.36 -0.23
C 1.09 -1.85 -1.63
C -1.66 2.28 0.74
H 0.98 -2.57 -2.44
C 0.34 3.39 0.01
H 1.93 -1.17 0.87
C -0.29 2.22 0.43
C 0.49 0.98 0.53

Rotational constants (GHz): 2.075, 0.187, 0.182